Reaction enthalpies from bond strengths, calculated (isolated molecules, 298.15 K, bond dissociation enthalpies in kcal/mol, from a machine-learned potential, ±0.5 kcal/mol):

C=CCBr + hydrogen peroxide (OO) -> vinyl alcohol (C=CO) + OCBr; broken C-C in C=CCBr 100.3, O-O in hydrogen peroxide (OO) 50.1; formed C-O in vinyl alcohol (C=CO) 109.7, C-O in OCBr 95.0; ΔH 150.4 - 204.7 = -54.3 kcal/mol

CC(C)c1cnn[nH]1 + chloromethane (CCl) -> Cc1cnn[nH]1 + CC(C)Cl; broken C-C in CC(C)c1cnn[nH]1 110.4, C-Cl in chloromethane (CCl) 83.6; formed C-C in Cc1cnn[nH]1 113.1, C-Cl in CC(C)Cl 85.3; ΔH 194.0 - 198.4 = -4.4 kcal/mol